Computed positions (Å) and forces (meV/Å, ±9), distorted molecules. Atoms in the order of the SMILES, hydrogens last

O=C(CC1CCC1)NC[C@@H]1CO1

Energy above the relaxed shape: 2043 meV

27
positions, forces
O 0.648 -1.478 0.938 -1818 2893 -1580
C -0.065 -0.515 0.448 2828 -4552 567
C -0.089 -0.208 -0.984 3731 3088 -221
C 1.471 0.125 -1.471 -3296 -4343 1085
C 1.660 0.563 -2.891 -62 494 -452
C 2.815 1.405 -2.385 174 -2331 3020
C 2.162 1.277 -0.870 -1208 2579 -3135
N -0.871 0.181 1.195 -1775 1257 1682
C -1.070 -0.191 2.559 -3889 1467 1632
C -2.495 -0.792 2.867 1961 -553 -7374
C -3.053 -1.642 1.768 -1176 -1361 18
O -3.565 -0.310 2.033 463 -374 -76
H -0.447 -0.988 -1.535 -904 -2149 -1418
H -0.625 0.705 -1.219 -404 90 94
H 1.970 -0.871 -1.301 -73 1142 -4
H 1.900 -0.198 -3.628 -201 33 -86
H 0.847 1.214 -3.228 18 -198 -104
H 3.766 0.885 -2.398 23 -338 25
H 2.990 2.328 -2.737 267 3357 -1339
H 2.771 1.152 -0.044 1137 -168 1537
H 1.399 2.131 -0.738 1277 -1041 -6
H -1.583 0.764 0.762 412 -229 247
H -1.190 0.661 3.221 1009 781 -230
H -0.347 -0.821 2.944 1537 -1188 263
H -2.785 -1.043 3.766 -1011 -846 4808
H -3.789 -2.542 1.964 1424 2092 -135
H -2.506 -1.777 0.796 -443 397 1176

Bond to hydrogen, length, relaxed length, force on H away from its neighbour:
C3–H13 1.020 1.092 2727
C3–H14 1.084 1.092 255
C4–H15 1.127 1.090 -1042
C5–H16 1.086 1.088 -9
C5–H17 1.095 1.090 -99
C6–H18 1.084 1.088 182
C6–H19 1.003 1.088 3605
C7–H20 1.034 1.088 1918
C7–H21 1.153 1.092 -1617
N8–H22 1.017 1.004 -525
C9–H23 1.086 1.090 361
C9–H24 1.033 1.088 1898
C10–H25 0.977 1.085 4940
C11–H26 1.179 1.080 -2508
C11–H27 1.123 1.082 -1281

S=C(CBr)c1ccccc1

Energy above the relaxed shape: 1204 meV

17
positions, forces
S -0.409 -2.070 2.409 353 377 -512
C -0.651 -0.710 1.500 -2418 -168 1848
C -1.827 0.175 1.997 250 -140 -765
Br -0.935 1.825 2.730 -712 -557 -293
C -0.046 -0.338 0.284 2817 779 -4250
C -0.391 0.825 -0.545 -45 -2583 2228
C 0.228 1.132 -1.710 2613 -3262 74
C 1.315 0.275 -2.133 -166 1933 -918
C 1.726 -0.825 -1.396 567 1275 -1851
C 1.058 -1.092 -0.279 -725 -2990 6189
H -2.532 0.446 1.126 1051 -168 1611
H -2.335 -0.337 2.846 378 695 -803
H -1.191 1.373 -0.174 -1228 1323 291
H -0.053 1.929 -2.294 -561 1740 -1127
H 1.928 0.592 -3.006 -723 -352 573
H 2.612 -1.372 -1.665 -3 -160 -146
H 1.506 -1.974 0.470 -1446 2255 -2149

Bond to hydrogen, length, relaxed length, force on H away from its neighbour:
C3–H11 1.153 1.086 -1899
C3–H12 1.114 1.082 -1104
C6–H13 1.038 1.079 1749
C7–H14 1.027 1.081 2144
C8–H15 1.113 1.080 -948
C9–H16 1.075 1.081 115
C10–H17 1.241 1.081 -3422

C[Si](C)(C)[C@@H](NO)C(=O)O

Energy above the relaxed shape: 4365 meV

23
positions, forces
C 1.639 0.104 1.862 2464 4344 -7686
Si 0.079 -0.203 0.949 -1416 2722 -2669
C -0.467 -1.972 0.784 -4624 3201 1931
C -1.449 0.973 1.488 3278 -5094 4609
C 0.551 0.420 -0.987 -2347 1512 5302
N 1.447 -0.562 -1.430 -2013 -3181 -547
O 1.694 -0.153 -2.703 -341 -534 -5954
C -0.744 0.628 -1.676 2298 -3389 -3022
O -1.063 -0.121 -2.563 -538 -3015 -1333
O -1.424 1.666 -1.582 -1881 5982 3215
H 2.497 -0.477 1.467 -562 448 -22
H 1.468 -0.186 2.725 -1132 -2364 8635
H 1.920 1.268 1.840 -657 -2646 103
H -0.819 -2.152 1.857 707 -813 -1576
H -1.373 -1.945 0.077 1390 -344 1043
H 0.348 -2.393 0.384 2645 -2629 -931
H -2.317 0.731 1.003 -2138 -469 -1066
H -1.513 0.581 2.722 -260 1260 -3318
H -1.191 1.950 1.509 607 3046 -55
H 0.970 1.458 -0.833 246 -1324 -192
H 0.987 -1.625 -1.519 1073 3638 566
H 0.856 -0.321 -3.406 2604 505 3292
H -2.285 1.715 -2.017 599 -855 -321

Bond to hydrogen, length, relaxed length, force on H away from its neighbour:
C1–H11 1.109 1.089 -662
C1–H12 0.926 1.091 8994
C1–H13 1.198 1.090 -2728
C3–H14 1.144 1.092 -1568
C3–H15 1.150 1.090 -1745
C3–H16 1.001 1.091 3632
C4–H17 1.023 1.089 2430
C4–H18 1.296 1.092 -3527
C4–H19 1.011 1.090 3098
C5–H20 1.130 1.092 -1151
N6–H21 1.162 1.015 -3797
O7–H22 1.107 0.968 -4140
O10–H23 0.966 0.965 -433

CS/C=N/C(=O)CC(F)(F)F

Energy above the relaxed shape: 1802 meV

17
positions, forces
C -2.281 -2.045 -0.207 -35 -26 3
S -2.705 -0.608 -1.198 67 149 269
C -1.537 0.512 -0.628 -275 41 -110
N -0.643 0.224 0.242 -1139 -3543 -1157
C 0.256 1.072 0.597 -4274 11717 1696
O -0.209 2.430 0.793 2353 -6184 -830
C 1.612 0.898 0.916 2483 -1887 155
C 2.327 0.346 -0.292 737 -120 -50
F 2.171 1.141 -1.357 -33 -56 108
F 3.640 0.252 -0.054 20 -3 -39
F 1.901 -0.870 -0.641 -78 -34 0
H -2.963 -2.836 -0.508 0 -3 4
H -2.408 -1.818 0.847 -15 -9 -6
H -1.253 -2.334 -0.400 15 16 -14
H -1.615 1.500 -1.084 247 -31 -56
H 1.632 0.130 1.688 474 -163 116
H 2.153 1.778 1.252 -550 135 -90

Bond to hydrogen, length, relaxed length, force on H away from its neighbour:
C1–H12 1.087 1.087 1
C1–H13 1.086 1.086 -6
C1–H14 1.085 1.085 12
C3–H15 1.091 1.091 -22
C7–H16 1.089 1.089 206
C7–H17 1.086 1.086 -192

C#C/C=C/c1cccs1

Energy above the relaxed shape: 225 meV

15
positions, forces
C -1.467 2.304 -3.380 -722 1155 -2520
C -1.190 1.859 -2.313 708 -1089 2039
C -0.837 1.320 -1.041 -838 1585 1638
C -0.129 0.210 -0.827 -32 -291 -1629
C 0.235 -0.365 0.417 -129 176 482
C 0.929 -1.513 0.615 750 -619 -1449
C 1.172 -1.805 1.951 745 -1687 298
C 0.615 -0.923 2.783 -578 954 2009
S -0.152 0.315 1.924 -736 1075 486
H -1.728 2.731 -4.339 191 -332 690
H -1.173 1.906 -0.124 337 -658 -1341
H 0.175 -0.335 -1.717 118 -98 186
H 1.302 -2.092 -0.221 -45 -51 114
H 1.705 -2.667 2.314 86 -130 -124
H 0.578 -0.926 3.885 144 8 -878

Bond to hydrogen, length, relaxed length, force on H away from its neighbour:
C1–H10 1.082 1.061 -789
C3–H11 1.139 1.084 -1518
C4–H12 1.087 1.083 -70
C6–H13 1.083 1.080 -76
C7–H14 1.077 1.078 105
C8–H15 1.103 1.077 -882

OCCCCS

Energy above the relaxed shape: 6827 meV

16
positions, forces
O 0.746 0.964 1.897 -1885 162 304
C -0.555 0.951 1.011 -6854 1785 23309
C -0.172 1.038 -0.099 3121 -593 -23625
C 0.858 -0.032 -0.690 -13505 -849 -4596
C 0.222 -1.490 -0.437 5708 740 365
S -1.287 -2.186 -1.066 1474 1114 -2890
H 0.425 1.031 2.819 369 -59 -760
H -1.323 1.886 1.415 2167 -1927 -1110
H -1.157 0.144 1.430 447 -679 -599
H -0.089 1.923 -0.687 926 1359 690
H -1.386 0.869 -0.786 2914 -259 1482
H 0.699 0.135 -1.818 594 -171 1326
H 1.734 0.177 -0.496 8691 1110 2678
H 0.342 -1.499 0.660 -551 -1060 -373
H 1.159 -2.008 -0.930 -2025 -254 1371
H -0.695 -2.055 -2.450 -1589 -418 2426

Bond to hydrogen, length, relaxed length, force on H away from its neighbour:
O1–H7 0.979 0.958 -841
C2–H8 1.276 1.092 -3069
C2–H9 1.091 1.095 26
C3–H10 1.066 1.091 820
C3–H11 1.405 1.091 -3211
C4–H12 1.151 1.092 -1406
C4–H13 0.921 1.091 9080
C5–H14 1.104 1.090 -422
C5–H15 1.179 1.088 -2072
S6–H16 1.511 1.338 -2881

C=CC[C@@H](O)/C=C\C(=O)CN

Energy above the relaxed shape: 3489 meV

24
positions, forces
C -1.628 3.758 -0.378 1495 -1687 884
C -0.874 2.722 0.093 -4164 6691 -2233
C -0.540 1.710 -0.687 5773 -8988 -3668
C -1.264 0.365 -0.234 -1583 1124 -4480
O -2.714 0.501 -0.582 2263 -108 1085
C -0.796 -0.809 -0.947 802 -3503 -4487
C 0.296 -1.664 -0.772 -2588 -340 -47
C 1.045 -1.636 0.438 1860 4362 257
O 1.145 -0.509 1.009 -181 -2384 243
C 2.004 -2.742 0.720 -3954 -2879 -443
N 2.806 -2.625 1.808 6584 2759 -1428
H -1.929 4.523 0.272 -416 1033 542
H -1.794 3.812 -1.422 -514 139 -749
H -0.578 2.704 1.015 1354 -61 5418
H -0.608 1.743 -1.799 -304 461 920
H 0.680 1.292 -0.468 -3152 1493 -614
H -1.067 0.115 0.710 176 24 4439
H -2.816 1.379 -0.213 -987 440 -57
H -1.415 -1.101 -1.913 1123 888 2013
H 0.519 -2.607 -1.326 -898 1132 -299
H 1.370 -3.702 0.872 576 1267 -302
H 2.511 -3.005 -0.202 471 327 -123
H 2.488 -2.427 2.674 -2346 242 2952
H 3.442 -1.729 1.669 -1388 -2430 179

Bond to hydrogen, length, relaxed length, force on H away from its neighbour:
C1–H12 1.048 1.080 1210
C1–H13 1.058 1.083 826
C2–H14 0.969 1.085 5573
C3–H15 1.115 1.092 -886
C3–H16 1.308 1.089 -3520
C4–H17 0.996 1.092 4235
O5–H18 0.958 0.962 486
C6–H19 1.184 1.084 -2449
C7–H20 1.116 1.083 -987
C10–H21 1.160 1.094 -1402
C10–H22 1.085 1.093 245
N11–H23 0.944 1.012 3551
N11–H24 1.108 1.012 -2785

FC(F)(F)O/C=C/[C@@H]1CO1

Energy above the relaxed shape: 4154 meV

15
positions, forces
F 0.135 -2.307 2.210 -3961 -1285 1692
C 1.078 -1.499 2.152 5869 -592 -2830
F 1.866 -1.441 3.216 -1723 1042 1033
F 1.938 -2.183 1.304 237 446 -1010
O 0.831 -0.294 1.628 3003 -351 8869
C 0.392 -0.161 0.482 -3922 -14777 -587
C 0.337 0.827 -0.113 -1151 18069 -10469
C -0.402 1.164 -1.546 1790 -2133 3472
C -1.874 1.078 -1.737 5933 -5474 6662
O -0.939 -0.012 -2.006 -1883 -515 -1856
H -0.100 -1.076 -0.002 689 972 736
H 0.772 1.801 0.239 -265 -1136 172
H 0.174 1.662 -2.299 462 585 47
H -2.363 0.947 -0.844 -1504 -326 1575
H -2.147 1.677 -2.367 -3576 5476 -7507

Bond to hydrogen, length, relaxed length, force on H away from its neighbour:
C6–H11 1.146 1.079 -1383
C7–H12 1.123 1.082 -1034
C8–H13 1.071 1.084 487
C9–H14 1.027 1.083 2128
C9–H15 0.911 1.082 9862